Geometry, calculated (gas phase, Å, at the energy minimum):

ClC[SiH2]OCCc1ccccc1, C9H13ClOSi:

Rotational constants (GHz): 0.839, 0.556, 0.389

25
ClC[SiH2]OCCc1ccccc1 C9H13ClOSi
H -1.5718 1.7779 -0.1814
H -0.1029 0.9993 -2.4216
H -1.1946 -1.3784 -0.1541
C 0.8247 -0.9298 -2.3017
C 1.6091 -1.7883 -1.5375
H -1.1137 3.1049 0.8916
H 0.5701 2.8452 -0.8326
Cl -2.5921 -2.7813 1.1408
Si -1.9172 -0.0189 1.8405
C -1.3180 -1.5330 0.9153
H 2.0889 0.2068 1.1619
H 2.6801 -2.0345 0.3050
C 0.5008 0.3325 -1.8179
H 1.2568 2.4263 0.7356
H 1.8652 -2.7687 -1.9127
C 0.5526 2.1034 -0.0314
H -0.3920 -1.9387 1.3123
H 0.4716 -1.2405 -3.2749
C -0.8437 2.0974 0.5723
H -3.2350 0.3452 1.2820
C 1.7365 -0.1113 0.1895
C 0.9503 0.7569 -0.5663
H -2.0049 -0.3467 3.2698
O -0.8882 1.2484 1.7079
C 2.0672 -1.3741 -0.2922

Cl[SiH2]OCc1ccccc1, C7H9ClOSi:

Rotational constants (GHz): 1.826, 0.598, 0.526

19
Cl[SiH2]OCc1ccccc1 C7H9ClOSi
Si 2.1675 -0.3924 -1.6482
H -0.8826 2.6535 1.8527
H -1.2915 -1.5366 -0.7349
C -2.2292 0.3230 -0.2046
H 1.4054 -1.5772 1.6226
H 0.9304 0.9748 1.9186
C -0.0665 -0.3936 0.6009
C 1.0585 -1.3884 0.6085
Cl 1.3122 -1.8124 -2.8589
C -1.2069 -0.6208 -0.1642
H 3.5646 -0.2169 -2.0467
C 0.0428 0.7936 1.3265
C -0.9737 1.7378 1.2859
H -2.9050 2.2370 0.4891
O 2.1996 -0.9175 -0.1134
C -2.1128 1.5027 0.5193
H 1.3722 0.8284 -1.8264
H 0.7264 -2.3325 0.1740
H -3.1112 0.1376 -0.8009

Clc1ccc(CO[SiH2]c2ccc(Cl)cc2)cc1, C13H12Cl2OSi:

Rotational constants (GHz): 0.457, 0.317, 0.214

29
Clc1ccc(CO[SiH2]c2ccc(Cl)cc2)cc1 C13H12Cl2OSi
Si -0.5042 -0.8957 2.4070
C 0.0281 2.6042 -0.6888
C 1.6371 -0.2805 0.6296
C 1.3049 -2.5575 -0.9320
C -0.6853 0.6705 -1.9577
Cl 1.2216 2.2186 -3.0763
H -3.5133 0.4859 1.0577
C -1.6260 1.0943 0.2317
H -0.6049 0.0652 -2.8486
H -2.1515 -0.5702 -1.0171
H 1.1901 -3.4389 -1.5459
O -2.0475 -0.6037 1.9213
H -0.6104 -2.0964 3.2506
H 0.6481 3.4844 -0.6060
C 2.2615 -1.6047 -1.2620
H -2.4827 1.4004 2.1636
C 0.6524 -1.2074 0.9848
H 3.1912 0.2600 -0.7676
C 2.4432 -0.4675 -0.4884
Cl 3.2406 -1.8402 -2.6695
H 1.7705 0.6161 1.2218
C -2.4842 0.6389 1.3799
C 0.5109 -2.3515 0.1883
H -0.2376 -3.0942 0.4366
C -1.5506 0.3257 -0.9317
C 0.1046 1.8077 -1.8204
H -0.8859 2.8378 1.2351
C -0.8382 2.2353 0.3370
H 0.0175 0.2634 3.1670